# Calculated heats of reaction (gas phase, 298.15 K, ±4 kJ/mol)

reaction	heat of reaction (kJ/mol)	Gibbs energy of reaction (kJ/mol)	log10 K
C=CC=C(C(=O)P(C)C)c1ccc([N+](=O)[O-])cc1 + hydrogen, [H][H] = CCC=C(C(=O)P(C)C)c1ccc([N+](=O)[O-])cc1	-110	-75	13.1